# Bond strengths, computed (gas phase, 298.15 K, ±0.02 eV)

## COC(=O)CC(=O)OCC(C)(C)C

bond	radicals formed	bond dissociation enthalpy (eV)
C-C	COC(=O)CC(=O)OC[C](C)C + methyl radical ([CH3])	3.781
C-C	[CH2]C(=O)OC + CC(C)(C)CO[C]=O	3.789
C-C	CO[C]=O + [CH2]C(=O)OCC(C)(C)C	3.812
C-C	[CH2]OC(=O)CC(=O)OC + tert-butyl radical (C[C](C)C)	3.840
C-O	methyl radical ([CH3]) + CC(C)(C)COC(=O)CC([O])=O	3.853
C-O	COC(=O)CC([O])=O + [CH2]C(C)(C)C	4.011
C-H	COC(=O)[CH]C(=O)OCC(C)(C)C + hydrogen atom ([H])	4.206
C-H	COC(=O)CC(=O)O[CH]C(C)(C)C + hydrogen atom ([H])	4.304
C-H	[CH2]OC(=O)CC(=O)OCC(C)(C)C + hydrogen atom ([H])	4.321
C-O	COC(=O)C[C]=O + CC(C)(C)C[O]	4.340
C-O	methoxy radical (C[O]) + CC(C)(C)COC(=O)C[C]=O	4.360
C-H	[CH2]C(C)(C)COC(=O)CC(=O)OC + hydrogen atom ([H])	4.440

## COC(=O)CC(=O)OCC(C)C

bond	radicals formed	bond dissociation enthalpy (eV)
C-C	[CH2]C(=O)OC + CC(C)CO[C]=O	3.800
C-C	CO[C]=O + [CH2]C(=O)OCC(C)C	3.826
C-O	methyl radical ([CH3]) + CC(C)COC(=O)CC([O])=O	3.855
C-C	C[CH]COC(=O)CC(=O)OC + methyl radical ([CH3])	3.865
C-C	[CH2]OC(=O)CC(=O)OC + isopropyl radical (C[CH]C)	3.888
C-O	COC(=O)CC([O])=O + [CH2]C(C)C	3.998
C-H	COC(=O)[CH]C(=O)OCC(C)C + hydrogen atom ([H])	4.188
C-H	COC(=O)CC(=O)OC[C](C)C + hydrogen atom ([H])	4.198
C-H	COC(=O)CC(=O)O[CH]C(C)C + hydrogen atom ([H])	4.304
C-H	[CH2]OC(=O)CC(=O)OCC(C)C + hydrogen atom ([H])	4.332
C-O	methoxy radical (C[O]) + CC(C)COC(=O)C[C]=O	4.358
C-O	COC(=O)C[C]=O + CC(C)C[O]	4.372
C-H	[CH2]C(C)COC(=O)CC(=O)OC + hydrogen atom ([H])	4.416

## COC(=O)CC(=O)OCC(N)=O

bond	radicals formed	bond dissociation enthalpy (eV)
C-O	COC(=O)CC([O])=O + [CH2]C(N)=O	3.880
C-C	[CH2]OC(=O)CC(=O)OC + N[C]=O	3.887
C-C	CO[C]=O + [CH2]C(=O)OCC(N)=O	3.940
C-C	[CH2]C(=O)OC + NC(=O)CO[C]=O	3.956
C-O	methyl radical ([CH3]) + NC(=O)COC(=O)CC([O])=O	3.961
C-H	COC(=O)CC(=O)O[CH]C(N)=O + hydrogen atom ([H])	4.197
C-H	COC(=O)[CH]C(=O)OCC(N)=O + hydrogen atom ([H])	4.197
C-H	[CH2]OC(=O)CC(=O)OCC(N)=O + hydrogen atom ([H])	4.354
C-O	COC(=O)C[C]=O + NC(=O)C[O]	4.401
C-O	methoxy radical (C[O]) + NC(=O)COC(=O)C[C]=O	4.444
C-N	COC(=O)CC(=O)OC[C]=O + amino radical ([NH2])	4.506
N-H	COC(=O)CC(=O)OCC([NH])=O + hydrogen atom ([H])	5.040

## COC(=O)CC(=O)OCC1CC1

bond	radicals formed	bond dissociation enthalpy (eV)
C-C	[CH2]C(=O)OC + O=[C]OCC1CC1	3.769
C-C	CO[C]=O + [CH2]C(=O)OCC1CC1	3.797
C-O	COC(=O)CC([O])=O + [CH2]C1CC1	3.834
C-O	methyl radical ([CH3]) + [O]C(=O)CC(=O)OCC1CC1	3.835
C-H	COC(=O)CC(=O)O[CH]C1CC1 + hydrogen atom ([H])	4.182
C-H	COC(=O)[CH]C(=O)OCC1CC1 + hydrogen atom ([H])	4.193
C-C	[CH2]OC(=O)CC(=O)OC + [CH]1CC1	4.311
C-H	[CH2]OC(=O)CC(=O)OCC1CC1 + hydrogen atom ([H])	4.331
C-O	COC(=O)C[C]=O + [O]CC1CC1	4.339
C-O	methoxy radical (C[O]) + O=[C]CC(=O)OCC1CC1	4.341
C-H	COC(=O)CC(=O)OC[C]1CC1 + hydrogen atom ([H])	4.656
C-H	COC(=O)CC(=O)OCC1[CH]C1 + hydrogen atom ([H])	4.732

## COC(=O)CC(=O)OCCl

bond	radicals formed	bond dissociation enthalpy (eV)
C-Cl	[CH2]OC(=O)CC(=O)OC + chlorine atom ([Cl])	3.578
C-C	CO[C]=O + [CH2]C(=O)OCCl	3.768
C-O	COC(=O)CC([O])=O + [CH2]Cl	3.776
C-C	[CH2]C(=O)OC + O=[C]OCCl	3.808
C-O	methyl radical ([CH3]) + [O]C(=O)CC(=O)OCCl	3.872
C-O	COC(=O)C[C]=O + [O]CCl	4.173
C-H	COC(=O)[CH]C(=O)OCCl + hydrogen atom ([H])	4.184
C-H	COC(=O)CC(=O)O[CH]Cl + hydrogen atom ([H])	4.279
C-H	[CH2]OC(=O)CC(=O)OCCl + hydrogen atom ([H])	4.340
C-O	methoxy radical (C[O]) + O=[C]CC(=O)OCCl	4.358

## COC(=O)CC(=O)OCF

bond	radicals formed	bond dissociation enthalpy (eV)
C-C	CO[C]=O + [CH2]C(=O)OCF	3.779
C-C	[CH2]C(=O)OC + O=[C]OCF	3.788
C-O	methyl radical ([CH3]) + [O]C(=O)CC(=O)OCF	3.883
C-O	COC(=O)C[C]=O + [O]CF	4.103
C-O	COC(=O)CC([O])=O + [CH2]F	4.121
C-H	COC(=O)[CH]C(=O)OCF + hydrogen atom ([H])	4.199
C-H	[CH2]OC(=O)CC(=O)OCF + hydrogen atom ([H])	4.336
C-O	methoxy radical (C[O]) + O=[C]CC(=O)OCF	4.367
C-H	COC(=O)CC(=O)O[CH]F + hydrogen atom ([H])	4.421
C-F	[CH2]OC(=O)CC(=O)OC + fluorine atom ([F])	4.999